# Computed conformers (isolated molecules, atoms numbered as in the SMILES, hydrogens last, from a machine-learned potential, ±0.4 kJ/mol)

## C[C@H]1S[C@]2(C)CC[C@@]2(O)[C@H]1C(C)(C)C

| conformer | shape | energy above the lowest (kJ/mol) |
| --- | --- | --- |
| 1 | C7-C8-O9-H26 -137°; C8-C10-C11-C12 -57° | 0.00 |
| 2 | C7-C8-O9-H26 71°; C8-C10-C11-C12 -173° | 22.23 |

## C[C@H]1S[C@]2(C)CC[C@@]2(O)[C@@H]1C(C)(C)C

| conformer | shape | energy above the lowest (kJ/mol) |
| --- | --- | --- |
| 1 | C7-C8-O9-H26 -134°; C8-C10-C11-C12 172° | 0.00 |
| 2 | C7-C8-O9-H26 56°; C8-C10-C11-C12 38° | 22.71 |

## CP(C)c1ncc(O)nc1/C=N/O

| conformer | shape | energy above the lowest (kJ/mol) |
| --- | --- | --- |
| 1 | C1-P2-C4-N5 -7°; C6-C7-O8-H21 180°; N9-C10-C11-N12 -160°; C11-N12-O13-H23 179° | 0.00 |
| 2 | C1-P2-C4-N5 -50°; C6-C7-O8-H21 -180°; N9-C10-C11-N12 1°; C11-N12-O13-H23 -180° | 2.41 |
| 3 | C1-P2-C4-N5 -104°; C6-C7-O8-H21 -180°; N9-C10-C11-N12 18°; C11-N12-O13-H23 -180° | 4.62 |

## CP(C)c1ncc(O)nc1/C=N\O

| conformer | shape | energy above the lowest (kJ/mol) |
| --- | --- | --- |
| 1 | C1-P2-C4-N5 50°; C6-C7-O8-H21 180°; N9-C10-C11-N12 0°; C11-N12-O13-H23 0°; hydrogen bond O13-H···N9 1.77 Å | 0.00 |
| 2 | C1-P2-C4-N5 -42°; C6-C7-O8-H21 -179°; N9-C10-C11-N12 -123°; C11-N12-O13-H23 -179° | 3.69 |
| 3 | C1-P2-C4-N5 97°; C6-C7-O8-H21 -179°; N9-C10-C11-N12 -70°; C11-N12-O13-H23 179° | 7.34 |

## C=C(C)CN(C)C(=O)C[SiH3]

| conformer | shape | energy above the lowest (kJ/mol) |
| --- | --- | --- |
| 1 | C1-C2-C4-N5 -6°; C2-C4-N5-C6 -85°; C4-N5-C7-O8 -176°; N5-C7-C9-Si10 -172° | 0.00 |
| 2 | C1-C2-C4-N5 -6°; C2-C4-N5-C6 -86°; C4-N5-C7-O8 -176°; N5-C7-C9-Si10 88° | 0.38 |
| 3 | C1-C2-C4-N5 -123°; C2-C4-N5-C6 74°; C4-N5-C7-O8 4°; N5-C7-C9-Si10 -93° | 0.63 |
| 4 | C1-C2-C4-N5 123°; C2-C4-N5-C6 -66°; C4-N5-C7-O8 5°; N5-C7-C9-Si10 177° | 0.75 |

## CC(C)(C)[C@H]1CC[C@H](S(C)(=O)=O)C1

| conformer | shape | energy above the lowest (kJ/mol) |
| --- | --- | --- |
| 1 | C1-C2-C5-C6 -179°; C7-C8-S9-C10 61° | 0.00 |
| 2 | C1-C2-C5-C6 -179°; C7-C8-S9-C10 174° | 0.67 |
| 3 | C1-C2-C5-C6 64°; C7-C8-S9-C10 173° | 4.85 |
| 4 | C1-C2-C5-C6 -179°; C7-C8-S9-C10 -66° | 4.90 |
| 5 | C1-C2-C5-C6 58°; C7-C8-S9-C10 74° | 5.23 |